**Computed enthalpies of homolysis (isolated molecules, 298.15 K, ±2 kJ/mol)**

**C#CC(C)CCS(C)(=O)=O**

bond,radicals formed,enthalpy of homolysis (kJ/mol)
C-S,C#CC(C)CC[S](=O)=O + [CH3] (methyl radical),298.2
C-S,C#CC(C)C[CH2] + C[S](=O)=O,303.4
C-C,C#C[CH]C + [CH2]CS(C)(=O)=O,323.1
C-C,C#C[CH]CCS(C)(=O)=O + [CH3] (methyl radical),328.5
C-H,C#C[C](C)CCS(C)(=O)=O + [H] (hydrogen atom),362.0
C-C,C#CC([CH2])C + [CH2]S(C)(=O)=O,394.8
C-H,C#CC(C)[CH]CS(C)(=O)=O + [H] (hydrogen atom),414.7
C-H,C#CC(C)C[CH]S(C)(=O)=O + [H] (hydrogen atom),417.8
C-H,C#CC([CH2])CCS(C)(=O)=O + [H] (hydrogen atom),430.6
C-H,C#CC(C)CCS([CH2])(=O)=O + [H] (hydrogen atom),434.1
C-C,[C]#C + C[CH]CCS(C)(=O)=O,520.3
C-H,[C]#CC(C)CCS(C)(=O)=O + [H] (hydrogen atom),556.1

**C#CC(C)CCSC**

bond,radicals formed,enthalpy of homolysis (kJ/mol)
C-S,C#CC(C)CC[S] + [CH3] (methyl radical),305.7
C-S,C#CC(C)C[CH2] + C[S],306.3
C-C,C#C[CH]C + [CH2]CSC,322.8
C-C,C#C[CH]CCSC + [CH3] (methyl radical),330.0
C-C,C#CC([CH2])C + [CH2]SC,349.0
C-H,C#C[C](C)CCSC + [H] (hydrogen atom),364.5
C-H,C#CC(C)C[CH]SC + [H] (hydrogen atom),389.1
C-H,C#CC(C)CCS[CH2] + [H] (hydrogen atom),389.4
C-H,C#CC(C)[CH]CSC + [H] (hydrogen atom),414.4
C-H,C#CC([CH2])CCSC + [H] (hydrogen atom),430.8
C-C,[C]#C + C[CH]CCSC,519.8
C-H,[C]#CC(C)CCSC + [H] (hydrogen atom),556.2